**Enthalpies of isomers (calculated, isolated molecules, 298.15 K)**

C20H28N2OS (±0.3 kcal/mol)

isomer: ΔH relative to the lowest isomer listed (kcal/mol)
CC(C)(C)c1cccc([C@H](C/C=N/O)c2nc(C(C)(C)C)cs2)c1: 0.0
CC(C)(C)c1cccc([C@H](C/C=N\O)c2nc(C(C)(C)C)cs2)c1: 0.1

C12H14FO2P (±0.3 kcal/mol)

CP(C)CC(=O)/C=C(\O)c1ccc(F)cc1: 0.0
CP(C)CC(=O)/C=C(/O)c1ccc(F)cc1: 14.1

C12H12Cl2 (±0.2 kcal/mol)

Clc1ccc([C@H]2C=CCC[C@@H]2Cl)cc1: 0.0
Clc1ccc([C@H]2C=CCC[C@H]2Cl)cc1: 1.2

C9H17P (±0.2 kcal/mol)

CP(C)[C@H]1CCC[C@@H]2C[C@H]21: 27.6
CP(C)[C@H]1CCC[C@H]2C[C@@H]21: 28.4
CP(C)[C@H]1CCC[C@@H]2C[C@@H]21: 0.3
CP(C)[C@H]1CCC[C@H]2C[C@H]21: 0.0

C8H12O3S (±0.5 kcal/mol)

C=C[C@H](O/C=C\OC(C)=O)SC: 10.8
C=C[C@H](O/C=C/[S@@](C)=O)[C@@H]1CO1: 59.8
C=C[C@H](O/C=C\CC(=O)O)SC: 0.0

C11H14N6O4 (±0.3 kcal/mol)

O=C(Oc1cc([N+](=O)[O-])nnn1)[C@H]1CCN[C@@H]2CNC[C@@H]21: 0.2
O=C(Oc1cc([N+](=O)[O-])nnn1)[C@H]1CCN[C@@H]2CNC[C@H]21: 3.4
O=C(Oc1cc([N+](=O)[O-])nnn1)[C@H]1CCN[C@H]2CNC[C@H]21: 0.0
O=C(Oc1cc([N+](=O)[O-])nnn1)[C@H]1CCN[C@H]2CNC[C@@H]21: 0.9

C10H13NO2 (±0.2 kcal/mol)

CO/C(Cc1ccc(C)cc1)=N/O: 0.0
CO/C(Cc1ccc(C)cc1)=N\O: 3.8

C8H11F2NO (±0.2 kcal/mol)

CC(=O)N/C=C(\C(F)F)C1CC1: 1.4
CC(=O)N/C=C(/C(F)F)C1CC1: 0.0